## Conformers of CNc1c(N(C)OC)cc(NO)c(P(C)C)c1C(=O)O, computed (gas phase, atoms numbered as in the SMILES, hydrogens last, from a machine-learned potential, ±0.1 kcal/mol)

conformer: shape | ΔE (kcal/mol)
1: C1-N2-C3-C4 109°; C3-C4-N5-C6 -90°; C4-N5-O7-C8 -88°; C9-C10-N11-O12 34°; C10-N11-O12-H33 -124° | 0.00
2: C1-N2-C3-C4 -53°; C3-C4-N5-C6 -71°; C4-N5-O7-C8 -96°; C9-C10-N11-O12 -27°; C10-N11-O12-H33 123°; hydrogen bond N2-H···O19 2.09 Å | 1.52
3: C1-N2-C3-C4 -101°; C3-C4-N5-C6 -98°; C4-N5-O7-C8 -88°; C9-C10-N11-O12 28°; C10-N11-O12-H33 -125° | 1.53
4: C1-N2-C3-C4 -98°; C3-C4-N5-C6 -90°; C4-N5-O7-C8 -90°; C9-C10-N11-O12 -113°; C10-N11-O12-H33 -97° | 1.63
5: C1-N2-C3-C4 105°; C3-C4-N5-C6 -96°; C4-N5-O7-C8 -89°; C9-C10-N11-O12 -27°; C10-N11-O12-H33 123° | 1.92